Heats of reaction (computed, gas phase, 298.15 K, from a machine-learned potential, ±1 kcal/mol)

reaction	ΔH (kcal/mol)
CC(CS)c1cnnc(C(=O)Nc2cncs2)c1N + nitric acid, O[N+](=O)[O-] = CC(CS)c1c([N+](=O)[O-])nnc(C(=O)Nc2cncs2)c1N + water, O	-23.1
CC(CS)c1cnnc(C(=O)Nc2cncs2)c1N + chlorine, ClCl = CC(CS)c1c(Cl)nnc(C(=O)Nc2cncs2)c1N + hydrogen chloride, Cl	-26.8
CC(=O)OC1CC(Cc2ccccc2)CCC1=O + methylamine, CN = CN=C1CCC(Cc2ccccc2)CC1OC(C)=O + water, O	-0.6
CC(=O)OC1CC(Cc2ccccc2)CCC1=O + chlorine, ClCl = CC(=O)OC1CC(Cc2ccccc2)C(Cl)CC1=O + hydrogen chloride, Cl	-31.0
CC(C)c1cc2ccc(C(=O)O)cc2o1 + chlorine, ClCl = CC(C)(Cl)c1cc2ccc(C(=O)O)cc2o1 + hydrogen chloride, Cl	-30.1
CC(C)c1cc2ccc(C(=O)O)cc2o1 + nitric acid, O[N+](=O)[O-] = CC(C)c1cc2cc([N+](=O)[O-])c(C(=O)O)cc2o1 + water, O	-22.8
CSC1CNCNC1F + chlorine, ClCl = FC1NCNCC1SCCl + hydrogen chloride, Cl	-25.5
CSC1CNCNC1F + chlorine, ClCl = CSC1CNC(Cl)NC1F + hydrogen chloride, Cl	-30.8
CC(=O)N(C(=O)OC(=O)O)C(=O)C1(O)C(C#N)NCN1C#N + water, O = CC(=O)N(C(=O)OC(=O)O)C(=O)C1(O)C(C(N)=O)NCN1C#N	-21.5
CC(=O)N(C(=O)OC(=O)O)C(=O)C1(O)C(C#N)NCN1C#N + chlorine, ClCl = CC(=O)N(C(=O)OC(=O)O)C(=O)C1(O)C(C#N)NC(Cl)N1C#N + hydrogen chloride, Cl	-23.1
Sc1ccnc(Cl)c1 + chlorine, ClCl = Sc1cc(Cl)nc(Cl)c1 + hydrogen chloride, Cl	-29.6
Sc1ccnc(Cl)c1 + chlorine, ClCl = Sc1ccnc(Cl)c1Cl + hydrogen chloride, Cl	-26.7
CC(=O)CC(=O)Cc1ccccc1 + nitric acid, O[N+](=O)[O-] = CC(=O)CC(=O)Cc1cccc([N+](=O)[O-])c1 + water, O	-29.9
CC(=O)CC(=O)Cc1ccccc1 + methane, C = acetaldehyde, CC=O + CCC(=O)Cc1ccccc1	8.5
CC(=O)c1ccc(-c2ccccc2)c(N(C)C)c1 + methanol, CO = COC(C)(O)c1ccc(-c2ccccc2)c(N(C)C)c1	-6.6
CC(=O)c1ccc(-c2ccccc2)c(N(C)C)c1 + chlorine, ClCl = CN(C)c1cc(C(=O)CCl)ccc1-c1ccccc1 + hydrogen chloride, Cl	-24.2